Bond lengths and angles of OC(O)SCc1nocc1Cl, calculated (gas phase, atoms numbered as in the SMILES, hydrogens last):

bond: length (Å)
O1-C2: 1.404
C2-O3: 1.383
C2-S4: 1.826
S4-C5: 1.812
C5-C6: 1.489
C6:N7: 1.309
N7:O8: 1.389
O8:C9: 1.339
C9:C10: 1.354
C10-Cl11: 1.703
C10:C6: 1.422

angle: value (degrees)
O1-C2-O3: 111.4
O1-C2-S4: 107.5
O3-C2-S4: 116.5
C2-S4-C5: 100.2
S4-C5-C6: 113.0
C5-C6-N7: 121.3
C5-C6-C10: 128.5
N7-C6-C10: 110.2
C6-N7-O8: 106.9
N7-O8-C9: 108.6
O8-C9-C10: 109.7
C9-C10-Cl11: 128.6
C9-C10-C6: 104.6
Cl11-C10-C6: 126.8